Computed deprotonation enthalpy by substituent (gas phase, 298.15 K, machine-learned potential, ±2 kJ/mol)

substituent,molecule,product,deprotonation enthalpy (kJ/mol)
4-pyridyl,CC(C)(C)C(N)(O)Cc1ccncc1,CC(C)(C)C(N)([O-])Cc1ccncc1,1497
dihydroxyboryl,CC(C)(C)C(N)(O)CB(O)O,CC(C)(C)C(N)([O-])CB(O)O,1507
benzyl,CC(C)(C)C(N)(O)CCc1ccccc1,CC(C)(C)C(N)([O-])CCc1ccccc1,1511
fluoromethyl,CC(C)(C)C(N)(O)CCF,CC(C)(C)C(N)([O-])CCF,1515
dimethylamino,CN(C)CC(N)(O)C(C)(C)C,CN(C)CC(N)([O-])C(C)(C)C,1527
H,CC(C)(C)C(C)(N)O,CC(C)(C)C(C)(N)[O-],1538